Bond lengths and angles (computed, gas phase, atoms numbered as in the SMILES, hydrogens last)

**CC(=O)Oc1ccc(C2CC2)cc1C(C)C**

| bond | length (Å) |
| --- | --- |
| C1-C2 | 1.499 |
| C2=O3 | 1.200 |
| C2-O4 | 1.359 |
| O4-C5 | 1.399 |
| C5:C6 | 1.384 |
| C6:C7 | 1.387 |
| C7:C8 | 1.394 |
| C8-C9 | 1.484 |
| C9-C10 | 1.508 |
| C10-C11 | 1.497 |
| C8:C12 | 1.394 |
| C12:C13 | 1.395 |
| C13-C14 | 1.511 |
| C14-C15 | 1.528 |
| C14-C16 | 1.528 |
| C13:C5 | 1.392 |
| C11-C9 | 1.509 |

| angle | value (degrees) |
| --- | --- |
| C1-C2-O3 | 125.9 |
| C1-C2-O4 | 110.4 |
| O3-C2-O4 | 123.7 |
| C2-O4-C5 | 116.5 |
| O4-C5-C6 | 117.3 |
| O4-C5-C13 | 120.7 |
| C6-C5-C13 | 122.0 |
| C5-C6-C7 | 119.6 |
| C6-C7-C8 | 120.5 |
| C7-C8-C9 | 119.7 |
| C7-C8-C12 | 118.3 |
| C9-C8-C12 | 122.1 |
| C8-C9-C10 | 120.7 |
| C8-C9-C11 | 120.5 |

**CO[C@@H]1C[C@H]2CN[C@@H](CO)CC[C@H]2CO1**

| bond | length (Å) |
| --- | --- |
| C1-O2 | 1.416 |
| O2-C3 | 1.401 |
| C3-C4 | 1.517 |
| C4-C5 | 1.525 |
| C5-C6 | 1.545 |
| C6-N7 | 1.457 |
| N7-C8 | 1.476 |
| C8-C9 | 1.526 |
| C9-O10 | 1.408 |
| C8-C11 | 1.525 |
| C11-C12 | 1.526 |
| C12-C13 | 1.533 |
| C13-C14 | 1.524 |
| C14-O15 | 1.426 |
| O15-C3 | 1.410 |
| C13-C5 | 1.534 |

| angle | value (degrees) |
| --- | --- |
| C1-O2-C3 | 112.6 |
| O2-C3-C4 | 107.5 |
| O2-C3-O15 | 112.0 |
| C4-C3-O15 | 111.7 |
| C3-C4-C5 | 111.1 |
| C4-C5-C6 | 111.6 |
| C4-C5-C13 | 109.8 |
| C6-C5-C13 | 114.8 |
| C5-C6-N7 | 115.6 |
| C6-N7-C8 | 115.9 |
| N7-C8-C9 | 107.3 |
| N7-C8-C11 | 115.4 |
| C9-C8-C11 | 109.9 |
| C8-C9-O10 | 111.0 |

**CC(C)(C)[C@@]12C[C@]1(C(F)F)CCO2**

| bond | length (Å) |
| --- | --- |
| C1-C2 | 1.527 |
| C2-C3 | 1.531 |
| C2-C4 | 1.530 |
| C2-C5 | 1.520 |
| C5-C6 | 1.501 |
| C6-C7 | 1.520 |
| C7-C8 | 1.487 |
| C8-F9 | 1.365 |
| C8-F10 | 1.364 |
| C7-C11 | 1.512 |
| C11-C12 | 1.527 |
| C12-O13 | 1.424 |
| C7-C5 | 1.510 |
| O13-C5 | 1.412 |

| angle | value (degrees) |
| --- | --- |
| C1-C2-C3 | 108.6 |
| C1-C2-C4 | 108.6 |
| C1-C2-C5 | 113.1 |
| C3-C2-C4 | 109.9 |
| C3-C2-C5 | 107.6 |
| C4-C2-C5 | 109.1 |
| C2-C5-C6 | 125.2 |
| C2-C5-C7 | 130.3 |
| C2-C5-O13 | 109.9 |
| C6-C5-C7 | 60.6 |
| C6-C5-O13 | 115.1 |
| C7-C5-O13 | 107.7 |
| C5-C6-C7 | 59.9 |
| C6-C7-C8 | 118.8 |

**c1ccc(S[C@@H]2C[C@@H]3CSCS[C@@H]3N2)cc1**

| bond | length (Å) |
| --- | --- |
| C1:C2 | 1.392 |
| C2:C3 | 1.390 |
| C3:C4 | 1.396 |
| C4-S5 | 1.771 |
| S5-C6 | 1.824 |
| C6-C7 | 1.520 |
| C7-C8 | 1.529 |
| C8-C9 | 1.523 |
| C9-S10 | 1.811 |
| S10-C11 | 1.821 |
| C11-S12 | 1.792 |
| S12-C13 | 1.820 |
| C13-N14 | 1.450 |
| C4:C15 | 1.395 |
| C15:C16 | 1.391 |
| C16:C1 | 1.391 |
| N14-C6 | 1.446 |
| C13-C8 | 1.558 |

| angle | value (degrees) |
| --- | --- |
| C2-C1-C16 | 120.0 |
| C1-C2-C3 | 120.1 |
| C2-C3-C4 | 120.1 |
| C3-C4-S5 | 119.9 |
| C3-C4-C15 | 119.6 |
| S5-C4-C15 | 120.5 |
| C4-S5-C6 | 100.6 |
| S5-C6-C7 | 115.8 |
| S5-C6-N14 | 112.4 |
| C7-C6-N14 | 102.4 |
| C6-C7-C8 | 103.5 |
| C7-C8-C9 | 115.1 |
| C7-C8-C13 | 104.5 |
| C9-C8-C13 | 114.4 |